Vibrations of OC/N=C\CC1CC1, C6H11NO, computed (gas phase, harmonic)

Frequencies (harmonic, cm-1): 9, 63, 74, 172, 188, 222, 339, 370, 432, 532, 618, 774, 811, 837, 860, 924, 940, 966, 1001, 1052, 1075, 1083, 1093, 1116, 1140, 1175, 1203, 1228, 1260, 1274, 1311, 1336, 1413, 1418, 1444, 1474, 1491, 1518, 1521, 1724, 2996, 3036, 3058, 3096, 3110, 3144, 3149, 3164, 3231, 3244, 3827
Zero-point energy: 433.9 kJ/mol
Entropy at 298.15 K (vibrations below 60 cm^-1 counted as 60): 395.2 J/(mol K)
Rotational constants (GHz): 6.183, 0.816, 0.783